Tautomeric equilibria (calculated, gas phase, 298.15 K, ±2 kJ/mol)

tautomer A	tautomer B	ΔH (A to B) (kJ/mol)	ΔG (A to B) (kJ/mol)
O=C(C=C(O)O)OCF	O=C(O)CC(=O)OCF	-28.0	-33.4
O=C(O)C=C(O)OCF	O=C(O)CC(=O)OCF	-32.2	-37.9
OC(=COC(F)(F)F)c1nnccc1F	O=C(COC(F)(F)F)c1nnccc1F	-12.5	-13.3
NC(O)=CS(N)(=O)=O	NC(=O)CS(N)(=O)=O	-56.9	-58.3
N=C(O)CS(N)(=O)=O	NC(=O)CS(N)(=O)=O	-54.5	-54.1
COC(O)=CCC(C)Cc1ccccc1	COC(=O)CCC(C)Cc1ccccc1	-113.0	-112.4
C=C(O)NC1CCCC(F)O1	CC(=O)NC1CCCC(F)O1	-95.1	-96.4
CC(O)=NC1CCCC(F)O1	CC(=O)NC1CCCC(F)O1	-43.7	-45.5
C=C(O)c1cccc(C(O)=CC2CC2)c1	CC(=O)c1cccc(C(=O)CC2CC2)c1	-88.4	-90.5
CC(=O)c1cccc(C(O)=CC2CC2)c1	CC(=O)c1cccc(C(=O)CC2CC2)c1	-36.1	-37.3
C=C(O)c1cccc(C(=O)CC2CC2)c1	CC(=O)c1cccc(C(=O)CC2CC2)c1	-51.2	-52.5